Enthalpies of homolysis of O=[N+]([O-])C1CCCCC1CO, computed (gas phase, 298.15 K, from a machine-learned potential, ±0.5 kcal/mol)

{"bond": "C-C", "radicals_formed": "O=[N+]([O-])C1[CH]CCCC1 + [CH2]O", "enthalpy_of_homolysis_kcal_per_mol": 87.0}
{"bond": "C-O", "radicals_formed": "[CH2]C1CCCCC1[N+](=O)[O-] + [OH]", "enthalpy_of_homolysis_kcal_per_mol": 95.0}
{"bond": "C-H", "radicals_formed": "O=[N+]([O-])[C]1CCCCC1CO + [H]", "enthalpy_of_homolysis_kcal_per_mol": 96.5}
{"bond": "C-H", "radicals_formed": "O=[N+]([O-])C1[CH]CCCC1CO + [H]", "enthalpy_of_homolysis_kcal_per_mol": 98.8}
{"bond": "C-H", "radicals_formed": "O=[N+]([O-])C1C[CH]CCC1CO + [H]", "enthalpy_of_homolysis_kcal_per_mol": 99.4}
{"bond": "C-H", "radicals_formed": "O=[N+]([O-])C1CC[CH]CC1CO + [H]", "enthalpy_of_homolysis_kcal_per_mol": 99.5}
{"bond": "C-H", "radicals_formed": "O=[N+]([O-])C1CCC[CH]C1CO + [H]", "enthalpy_of_homolysis_kcal_per_mol": 99.7}
{"bond": "C-H", "radicals_formed": "O=[N+]([O-])C1CCCC[C]1CO + [H]", "enthalpy_of_homolysis_kcal_per_mol": 96.6}
{"bond": "C-H", "radicals_formed": "O=[N+]([O-])C1CCCCC1[CH]O + [H]", "enthalpy_of_homolysis_kcal_per_mol": 95.2}
{"bond": "O-H", "radicals_formed": "[O]CC1CCCCC1[N+](=O)[O-] + [H]", "enthalpy_of_homolysis_kcal_per_mol": 105.3}
{"bond": "C-N", "radicals_formed": "O=[N+][O-] + OCC1[CH]CCCC1", "enthalpy_of_homolysis_kcal_per_mol": 63.9}